A distorted molecule: computed positions (Å) and forces (eV/Å, ±0.009); atoms in the order of the SMILES, hydrogens last

# C[S@](=O)[C@H](O)[C@H](O)CC(=O)O

Energy above the relaxed shape: 0.42 eV

atom x y z Fx Fy Fz
C1 0.45 -0.76 -2.63 0.03 -1.52 -0.94
S2 1.87 -1.01 -1.56 0.11 2.07 -0.53
O3 2.20 -2.44 -1.60 -0.08 -1.22 0.15
C4 1.01 -0.84 0.03 0.83 1.43 1.33
O5 0.37 -2.00 0.27 -0.96 -1.16 0.38
C6 0.03 0.31 0.18 -0.46 0.55 -2.09
O7 0.72 1.51 -0.31 1.92 -4.02 0.27
C8 -0.54 0.46 1.57 1.93 -1.20 1.11
C9 -1.47 1.57 1.70 -1.23 0.53 0.47
O10 -1.60 2.43 0.87 -0.12 0.71 -0.44
O11 -2.21 1.54 2.83 1.32 -1.61 -0.07
H12 0.79 -1.09 -3.63 -0.15 0.34 0.66
H13 0.12 0.26 -2.66 0.00 0.45 0.17
H14 -0.34 -1.45 -2.32 0.16 0.35 0.01
H15 1.82 -0.64 0.77 -0.14 -0.21 -0.43
H16 0.89 -2.69 -0.15 0.16 -0.34 -0.11
H17 -0.83 0.09 -0.52 0.58 0.21 0.49
H18 0.12 2.17 -0.18 -2.51 3.02 0.42
H19 -0.97 -0.48 1.94 0.07 0.36 -0.32
H20 0.32 0.67 2.26 -0.61 -0.09 -0.36
H21 -2.76 2.30 2.86 -0.86 1.36 -0.16